Bond strengths (computed, gas phase, 298.15 K, ±0.4 kcal/mol)

CC#CCC(=N)CCl

bond  radicals formed                          bond dissociation enthalpy (kcal/mol)
C-C   methyl radical ([CH3]) + [C]#CCC(=N)CCl  126.1
C-C   [C]#CC + [CH2]C(=N)CCl                   115.5
N-H   CC#CCC(=[N])CCl + hydrogen atom ([H])    92.1
C-H   [CH2]C#CCC(=N)CCl + hydrogen atom ([H])  91.2
C-H   CC#CCC(=N)[CH]Cl + hydrogen atom ([H])   88.8
C-C   CC#CC[C]=N + [CH2]Cl                     88.2
C-H   CC#C[CH]C(=N)CCl + hydrogen atom ([H])   81.3
C-C   [CH2]C#CC + N=[C]CCl                     79.7
C-Cl  [CH2]C(=N)CC#CC + chlorine atom ([Cl])   74.9

CC#CCC(=N)O

bond  radicals formed                        bond dissociation enthalpy (kcal/mol)
C-C   methyl radical ([CH3]) + [C]#CCC(=N)O  126.4
C-C   [C]#CC + [CH2]C(=N)O                   118.2
C-O   CC#CC[C]=N + hydroxyl radical ([OH])   110.5
O-H   CC#CCC(=N)[O] + hydrogen atom ([H])    103.1
N-H   CC#CCC(=[N])O + hydrogen atom ([H])    101.7
C-H   [CH2]C#CCC(=N)O + hydrogen atom ([H])  91.6
C-H   CC#C[CH]C(=N)O + hydrogen atom ([H])   84.5
C-C   [CH2]C#CC + N=[C]O                     84.3